Computed enthalpies of homolysis of CS(=O)(=O)C(F)NC(=O)c1ccccc1 (gas phase, 298.15 K, machine-learned potential, ±3 kJ/mol):

| bond | radicals formed | enthalpy of homolysis (kJ/mol) |
| --- | --- | --- |
| C-S | C[S](=O)=O + O=C(N[CH]F)c1ccccc1 | 280 |
| C-S | methyl radical, [CH3] + O=C(NC(F)[S](=O)=O)c1ccccc1 | 308 |
| C-N | CS(=O)(=O)C([NH])F + O=[C]c1ccccc1 | 401 |
| C-N | CS(=O)(=O)[CH]F + [NH]C(=O)c1ccccc1 | 422 |
| C-H | CS(=O)(=O)[C](F)NC(=O)c1ccccc1 + hydrogen atom, [H] | 427 |
| C-F | CS(=O)(=O)[CH]NC(=O)c1ccccc1 + fluorine atom, [F] | 435 |
| C-C | CS(=O)(=O)C(F)N[C]=O + phenyl radical, [c]1ccccc1 | 435 |
| C-H | [CH2]S(=O)(=O)C(F)NC(=O)c1ccccc1 + hydrogen atom, [H] | 439 |
| N-H | CS(=O)(=O)C(F)[N]C(=O)c1ccccc1 + hydrogen atom, [H] | 459 |
| C-H | CS(=O)(=O)C(F)NC(=O)c1[c]cccc1 + hydrogen atom, [H] | 466 |
| C-H | CS(=O)(=O)C(F)NC(=O)c1cc[c]cc1 + hydrogen atom, [H] | 473 |
| C-H | CS(=O)(=O)C(F)NC(=O)c1c[c]ccc1 + hydrogen atom, [H] | 474 |